Acidities (calculated, gas phase, 298.15 K, ±0.5 kcal/mol)

O=CCN=CCC(F)(F)F:

ion formed: atom, deprotonation enthalpy (kcal/mol)
- O=C[CH-]N=CCC(F)(F)F: C, 341.6

CC(=O)N(C)CS(C)=O:

- CC(=O)N(C)[CH-]S(C)=O: C, 363.3
- [CH2-]C(=O)N(C)CS(C)=O: C, 364.2
- [CH2-]S(=O)CN(C)C(C)=O: C, 365.6

N#CC(N)(CO)c1ccc(Cl)cc1:

- N#CC(N)(C[O-])c1ccc(Cl)cc1: O, 350.7
- N#CC([NH-])(CO)c1ccc(Cl)cc1: N, 358.0

O=S(=O)(CC1CC1)NCS:

- O=S(=O)(CC1CC1)NC[S-]: S, 333.4
- O=S(=O)(CC1CC1)[N-]CS: N, 339.9
- O=S(=O)([CH-]C1CC1)NCS: C, 359.8

CS(=O)(=O)N1CCC(Cc2ccccc2)C1:

- [CH2-]S(=O)(=O)N1CCC(Cc2ccccc2)C1: C, 364.9

COC(=O)CC(N)CC(C)(C)C:

- COC(=O)[CH-]C(N)CC(C)(C)C: C, 367.3
- COC(=O)CC([NH-])CC(C)(C)C: N, 384.4

CSC(=O)CC(=O)c1ccc(Cl)cc1:

- CSC(=O)[CH-]C(=O)c1ccc(Cl)cc1: C, 331.7

CC(=O)OC1CCC(=O)C(F)C1:

- CC(=O)OC1C[CH-]C(=O)C(F)C1: C, 357.0
- CC(=O)OC1CCC(=O)[C-](F)C1: C, 359.3
- [CH2-]C(=O)OC1CCC(=O)C(F)C1: C, 362.7